Calculated conformers (gas phase, atoms numbered as in the SMILES, hydrogens last, ±0.004 eV)

**CCO[C@H](C(C)C)[C@H](C)[C@H]1CC[C@@H]([N+](=O)[O-])[C@H]1OC**

conformer: shape, ΔE (eV)
1: C1-C2-O3-C4 172°; C2-O3-C4-C5 -114°; O3-C4-C5-C6 61°; O3-C4-C8-C9 60°; C4-C8-C10-C11 -178°, 0.000
2: C1-C2-O3-C4 176°; C2-O3-C4-C5 -114°; O3-C4-C5-C6 60°; O3-C4-C8-C9 59°; C4-C8-C10-C11 176°, 0.046
3: C1-C2-O3-C4 157°; C2-O3-C4-C5 -158°; O3-C4-C5-C6 58°; O3-C4-C8-C9 -154°; C4-C8-C10-C11 -180°, 0.058
4: C1-C2-O3-C4 82°; C2-O3-C4-C5 -141°; O3-C4-C5-C6 -50°; O3-C4-C8-C9 -159°; C4-C8-C10-C11 -179°, 0.212

**CCO[C@H](C(C)C)[C@H](C)[C@@H]1CC[C@H]([N+](=O)[O-])[C@@H]1OC**

1: C1-C2-O3-C4 177°; C2-O3-C4-C5 -115°; O3-C4-C5-C6 -177°; O3-C4-C8-C9 60°; C4-C8-C10-C11 -64°, 0.000
2: C1-C2-O3-C4 80°; C2-O3-C4-C5 -132°; O3-C4-C5-C6 -173°; O3-C4-C8-C9 58°; C4-C8-C10-C11 -63°, 0.085
3: C1-C2-O3-C4 -175°; C2-O3-C4-C5 -146°; O3-C4-C5-C6 -179°; O3-C4-C8-C9 -155°; C4-C8-C10-C11 -62°, 0.101
4: C1-C2-O3-C4 -172°; C2-O3-C4-C5 -67°; O3-C4-C5-C6 -45°; O3-C4-C8-C9 63°; C4-C8-C10-C11 -162°, 0.163

**N[C@H]1CC[C@H](Nc2ccnc(Sc3nncs3)c2)CC[C@@H]1O**

1: H23-N1-C2-C3 -54°; C4-C5-N6-C7 166°; C5-N6-C7-C8 170°; N10-C11-S12-C13 -160°; C11-S12-C13-N14 -91°; hydrogen bond O22-H···N1 2.26 Å, 0.000
2: H23-N1-C2-C3 65°; C4-C5-N6-C7 163°; C5-N6-C7-C8 -11°; N10-C11-S12-C13 -20°; C11-S12-C13-N14 -164°; hydrogen bond O22-H···N1 2.19 Å, 0.011
3: H23-N1-C2-C3 -171°; C4-C5-N6-C7 158°; C5-N6-C7-C8 0°; N10-C11-S12-C13 -18°; C11-S12-C13-N14 -165°, 0.131
4: H23-N1-C2-C3 -55°; C4-C5-N6-C7 154°; C5-N6-C7-C8 -170°; N10-C11-S12-C13 -163°; C11-S12-C13-N14 -51°, 0.131
5: H23-N1-C2-C3 -55°; C4-C5-N6-C7 167°; C5-N6-C7-C8 -15°; N10-C11-S12-C13 177°; C11-S12-C13-N14 7°, 0.168

**N[C@H]1CC[C@@H](Nc2ccnc(Sc3nncs3)c2)CC[C@H]1O**

1: H23-N1-C2-C3 69°; C4-C5-N6-C7 -161°; C5-N6-C7-C8 -164°; N10-C11-S12-C13 3°; C11-S12-C13-N14 178°; hydrogen bond N6-H···N1 2.03 Å, 0.000
2: H23-N1-C2-C3 54°; C4-C5-N6-C7 -166°; C5-N6-C7-C8 -169°; N10-C11-S12-C13 -158°; C11-S12-C13-N14 -71°; hydrogen bond O22-H···N1 2.25 Å, 0.002
3: H23-N1-C2-C3 53°; C4-C5-N6-C7 -64°; C5-N6-C7-C8 -22°; N10-C11-S12-C13 3°; C11-S12-C13-N14 176°; hydrogen bond O22-H···N1 2.24 Å, 0.073
4: H23-N1-C2-C3 -179°; C4-C5-N6-C7 -165°; C5-N6-C7-C8 13°; N10-C11-S12-C13 9°; C11-S12-C13-N14 174°, 0.082
5: H23-N1-C2-C3 -63°; C4-C5-N6-C7 -166°; C5-N6-C7-C8 -171°; N10-C11-S12-C13 -5°; C11-S12-C13-N14 -177°, 0.111